Calculated reaction energies (gas phase, 298.15 K, ±3 kJ/mol)

reaction	heat of reaction (kJ/mol)
OC1C=CNC=C1 + hydrogen chloride, Cl -> OC1C=CNC(Cl)C1	-46.6
OC1C=CNC=C1 + water, O -> OC1C=CNC(O)C1	-38.3
OC1C=CNC=C1 -> O=c1cc[nH]cc1 + hydrogen, [H][H]	1.3
OC1C=CNC=C1 + bromine, BrBr -> OC1C=CNC(Br)C1Br	-102.1
OC1C=CNC=C1 + hydrogen, [H][H] -> OC1C=CNCC1	-86.9
OC1C=CNC=C1 + water, O -> OC1C=CNCC1O	-16.0
OC1C=CNC=C1 + hydrogen bromide, Br -> OC1C=CNC(Br)C1	-56.6
OC1C=CNC=C1 + chlorine, ClCl -> OC1(Cl)C=CNC=C1 + hydrogen chloride, Cl	-146.2
C=CC(N)C(=O)OCC1CC1 + hydrogen, [H][H] -> C=CC(N)C(=O)OCC(C)C	-158.7
C=CC(N)C(=O)OCC1CC1 + hydrogen bromide, Br -> NC(CCBr)C(=O)OCC1CC1	-75.2
C=CC(N)C(=O)OCC1CC1 + 1,3-butadiene, C=CC=C -> NC(C(=O)OCC1CC1)C1CC=CCC1	-170.4
C=CC(N)C(=O)OCC1CC1 + hydrogen, [H][H] -> C=CC(N)C(=O)OCCCC	-149.3
C=CC(N)C(=O)OCC1CC1 + methane, C -> C=CC(N)C(=O)OC + methylcyclopropane, CC1CC1	24.4
C=CC(N)C(=O)OCC1CC1 + water, O -> NC(CCO)C(=O)OCC1CC1	-50.7
C=CC(N)C(=O)OCC1CC1 + hydrogen chloride, Cl -> CC(Cl)C(N)C(=O)OCC1CC1	-77.0
C=CC(N)C(=O)OCC1CC1 + water, O -> CC(O)C(N)C(=O)OCC1CC1	-61.9